Enthalpies of homolysis (calculated, isolated molecules, 298.15 K, machine-learned potential, ±1.9 kJ/mol)

**C=COC(C=C)CC**

| bond | radicals formed | enthalpy of homolysis (kJ/mol) |
| --- | --- | --- |
| C-O | C=C[O] + C=C[CH]CC | 219 |
| C-C | C=C[CH]OC=C + [CH2]C | 307 |
| C-H | C=CO[C](C=C)CC + [H] | 353 |
| C-C | [CH2]C(C=C)OC=C + [CH3] | 382 |
| C-C | C=CO[CH]CC + [CH]=C | 409 |
| C-H | C=COC([CH]C)C=C + [H] | 416 |
| C-O | [CH]=C + C=CC([O])CC | 423 |
| C-H | [CH2]CC(C=C)OC=C + [H] | 425 |
| C-H | C=[C]C(CC)OC=C + [H] | 455 |
| C-H | C=[C]OC(C=C)CC + [H] | 455 |
| C-H | [CH]=CC(CC)OC=C + [H] | 464 |
| C-H | [CH]=COC(C=C)CC + [H] | 472 |

**C=COC(C=C)CCl**

| bond | radicals formed | enthalpy of homolysis (kJ/mol) |
| --- | --- | --- |
| C-O | C=C[O] + C=C[CH]CCl | 214 |
| C-C | C=C[CH]OC=C + [CH2]Cl | 299 |
| C-H | C=CO[C](C=C)CCl + [H] | 349 |
| C-Cl | [CH2]C(C=C)OC=C + [Cl] | 355 |
| C-C | C=CO[CH]CCl + [CH]=C | 400 |
| C-H | C=COC([CH]Cl)C=C + [H] | 413 |
| C-O | [CH]=C + C=CC([O])CCl | 426 |
| C-H | C=[C]C(CCl)OC=C + [H] | 457 |
| C-H | C=[C]OC(C=C)CCl + [H] | 457 |
| C-H | [CH]=CC(CCl)OC=C + [H] | 468 |
| C-H | [CH]=COC(C=C)CCl + [H] | 473 |

**C=COC(C=C)CF**

| bond | radicals formed | enthalpy of homolysis (kJ/mol) |
| --- | --- | --- |
| C-O | C=C[O] + C=C[CH]CF | 214 |
| C-C | C=C[CH]OC=C + [CH2]F | 312 |
| C-H | C=CO[C](C=C)CF + [H] | 354 |
| C-C | C=CO[CH]CF + [CH]=C | 405 |
| C-H | C=COC([CH]F)C=C + [H] | 421 |
| C-O | [CH]=C + C=CC([O])CF | 426 |
| C-H | C=[C]C(CF)OC=C + [H] | 456 |
| C-H | C=[C]OC(C=C)CF + [H] | 460 |
| C-H | [CH]=CC(CF)OC=C + [H] | 468 |
| C-F | [CH2]C(C=C)OC=C + [F] | 472 |
| C-H | [CH]=COC(C=C)CF + [H] | 477 |

**C=COC(C=C)COC**

| bond | radicals formed | enthalpy of homolysis (kJ/mol) |
| --- | --- | --- |
| C-O | C=C[O] + C=C[CH]COC | 217 |
| C-C | C=C[CH]OC=C + [CH2]OC | 292 |
| C-O | C=COC(C=C)C[O] + [CH3] | 349 |
| C-H | C=CO[C](C=C)COC + [H] | 352 |
| C-O | [CH2]C(C=C)OC=C + C[O] | 360 |
| C-H | C=COC([CH]OC)C=C + [H] | 400 |
| C-H | [CH2]OCC(C=C)OC=C + [H] | 405 |
| C-C | C=CO[CH]COC + [CH]=C | 410 |
| C-O | [CH]=C + C=CC([O])COC | 418 |
| C-H | C=[C]OC(C=C)COC + [H] | 456 |
| C-H | C=[C]C(COC)OC=C + [H] | 459 |
| C-H | [CH]=CC(COC)OC=C + [H] | 467 |
| C-H | [CH]=COC(C=C)COC + [H] | 473 |